Isomers, calculated (isolated molecules, 298.15 K, machine-learned potential, ±0.2 kcal/mol)

**C10H15F3O4**

isomer: enthalpy above the lowest of these (kcal/mol)
CO[C@@H]1C[C@H](OC(F)(F)F)[C@H](C=O)[C@H](OC)C1: 3.7
CO[C@@H]1C[C@@H](OC)[C@H](C=O)[C@H](OC(F)(F)F)C1: 1.1
CO[C@@H]1C[C@H](OC(F)(F)F)[C@@H](C=O)[C@H](OC)C1: 1.1
CO[C@@H]1C[C@@H](OC)[C@@H](C=O)[C@H](OC(F)(F)F)C1: 0.0

**C8H14FNO**

C=C[C@@H](CCO)N/C=C\CF: 0.0
C=C[C@@H](CCO)N/C=C/CF: 0.0